Reaction thermochemistry, computed (gas phase, 298.15 K, ±0.7 kcal/mol)

reaction: reaction enthalpy (kcal/mol)
C[SiH2]N(C)C + ClCl -> C[SiH2]N(C)CCl + Cl: -34.9
C[SiH2]N(C)C + ClCl -> CN(C)[SiH2]CCl + Cl: -25.4
CC(=O)OCC(C)C(C)=O + O -> CC(=O)C(C)CO + CC(=O)O: 2.6
CC(=O)OCC(C)C(C)=O + NO -> CC(=O)OCC(C)C(C)=NO + O: -10.7
CC(=O)OCC(C)C(C)=O + CO -> COC(C)(O)C(C)COC(C)=O: -9.2
CC(=O)OCC(C)C(C)=O + O -> CC(=O)OCC(C)C(C)(O)O: -5.8
CC(=O)OCC(C)C(C)=O + C#N -> CC(=O)OCC(C)C(C)(O)C#N: -10.8
CC(=O)OCC(C)C(C)=O + ClCl -> CC(=O)OCC(C)(Cl)C(C)=O + Cl: -30.2
CC(=O)OCC(C)C(C)=O + C -> CC + CC(=O)CCOC(C)=O: 4.0
CC(=O)OCC(C)C(C)=O + [H][H] -> CC(=O)OCC(C)C(C)O: -16.1
CSc1cccc(C(=O)CCO)c1 + ClCl -> O=C(CCO)c1cccc(SCCl)c1 + Cl: -23.1
CSc1cccc(C(=O)CCO)c1 + NO -> CSc1cccc(C(CCO)=NO)c1 + O: -7.0
CSc1cccc(C(=O)CCO)c1 + CO -> COC(O)(CCO)c1cccc(SC)c1: -6.1
CSc1cccc(C(=O)CCO)c1 + [H][H] -> CSc1cccc(C(O)CCO)c1: -11.2
CSc1cccc(C(=O)CCO)c1 -> C=CC(=O)c1cccc(SC)c1 + O: 11.5
CSc1cccc(C(=O)CCO)c1 + C -> CSc1cccc(C)c1 + O=CCCO: 12.1
CSc1cccc(C(=O)CCO)c1 + C#N -> CSc1cccc(C(O)(C#N)CCO)c1: -7.1
CSc1cccc(C(=O)CCO)c1 + O -> CSc1cccc(C(O)(O)CCO)c1: -3.5
NC(=O)CCOC=O + OO -> NC(=O)CCOC(=O)O + O: -81.2
NC(=O)CCOC=O + C -> CC(N)=O + CCOC=O: 2.1
NC(=O)CCOC=O + ClCl -> NC(=O)CC(Cl)OC=O + Cl: -29.4
NC(=O)CCOC=O + ClCl -> NC(=O)C(Cl)COC=O + Cl: -27.6
NC(=O)CCOC=O + O -> N + O=COCCC(=O)O: 1.1
NC(=O)CCOC=O + C -> CCCOC=O + NC=O: 8.1
NC(=O)CCOC=O + O -> NC(=O)CCO + O=CO: 1.5
COC(=O)C(=S)CCCl + C -> CC(=S)CCCl + COC=O: 3.3
COC(=O)C(=S)CCCl -> C=CC(=S)C(=O)OC + Cl: 11.9
COC(=O)C(=S)CCCl + C -> CCCl + COC(=O)C(C)=S: 1.6
COC(=O)C(=S)CCCl + ClCl -> COC(=O)C(=S)CC(Cl)Cl + Cl: -26.6
COC(=O)C(=S)CCCl + O -> CO + O=C(O)C(=S)CCCl: 3.4
COC(=O)C(=S)CCCl + O -> COC(=O)C(=S)CCO + Cl: 4.5
COC(=O)C(=S)CCCl + ClCl -> O=C(OCCl)C(=S)CCCl + Cl: -27.4
OCCN=CC=COc1ccccc1 + Cl -> OCCN=CCC(Cl)Oc1ccccc1: -12.7
OCCN=CC=COc1ccccc1 -> O=CCN=CC=COc1ccccc1 + [H][H]: 19.9
OCCN=CC=COc1ccccc1 + O[N+](=O)[O-] -> O=[N+]([O-])c1cccc(OC=CC=NCCO)c1 + O: -28.8
OCCN=CC=COc1ccccc1 -> C=CN=CC=COc1ccccc1 + O: 6.0
OCCN=CC=COc1ccccc1 + O[N+](=O)[O-] -> O=[N+]([O-])c1ccccc1OC=CC=NCCO + O: -24.0
OCCN=CC=COc1ccccc1 + [H][H] -> OCCNCC=COc1ccccc1: -15.9
OCCN=CC=COc1ccccc1 + ClCl -> OCC(Cl)N=CC=COc1ccccc1 + Cl: -29.9
OCCN=CC=COc1ccccc1 + Br -> OCCN=CC(Br)COc1ccccc1: -10.6